**Bond lengths and angles of C#CCC(=O)OC(=O)CC(F)F (computed, gas phase, atoms numbered as in the SMILES, hydrogens last)**

bond	length (Å)
C1#C2	1.204
C2-C3	1.458
C3-C4	1.516
C4=O5	1.187
C4-O6	1.395
O6-C7	1.361
C7=O8	1.198
C7-C9	1.502
C9-C10	1.506
C10-F11	1.358
C10-F12	1.357

angle	value (degrees)
C1-C2-C3	178.1
C2-C3-C4	114.1
C3-C4-O5	124.4
C3-C4-O6	116.4
O5-C4-O6	119.0
C4-O6-C7	118.9
O6-C7-O8	123.6
O6-C7-C9	110.5
O8-C7-C9	125.8
C7-C9-C10	111.5
C9-C10-F11	109.0
C9-C10-F12	109.6
F11-C10-F12	107.2